Computed forces (eV/Å, ±0.009) and positions (Å), distorted molecules. Atoms in the order of the SMILES, hydrogens last

COc1ccc(/C(C)=C/CC(C)=O)cc1

Energy above the relaxed shape: 6.154 eV

C1: force (-2.664, -5.582, 2.014); at (-0.977, -5.152, -0.404)
O2: force (2.819, 4.056, -4.284); at (-0.569, -4.290, -1.260)
C3: force (-1.259, -4.086, -2.572); at (-0.212, -2.991, -0.862)
C4: force (0.374, 2.247, 0.696); at (0.304, -2.208, -1.882)
C5: force (-4.716, -9.301, 9.842); at (0.633, -0.777, -1.567)
C6: force (-2.651, -8.568, -5.810); at (0.563, -0.356, -0.097)
C7: force (-2.410, 0.922, 4.110); at (0.896, 0.938, 0.168)
C8: force (3.237, 3.220, 2.065); at (1.868, 1.558, -0.627)
C9: force (-3.023, 2.562, -0.680); at (0.266, 1.464, 1.247)
C10: force (-2.859, -0.014, 3.575); at (0.368, 2.978, 1.537)
C11: force (5.003, -3.968, -1.032); at (-0.244, 4.071, 0.590)
C12: force (0.305, 3.490, -4.152); at (-1.670, 3.923, 0.413)
O13: force (-2.069, 0.976, 0.530); at (0.614, 4.584, -0.133)
C14: force (2.487, 7.517, 5.411); at (-0.040, -1.489, 0.690)
C15: force (1.050, 2.687, 0.832); at (-0.470, -2.734, 0.425)
H16: force (-0.726, 0.417, 0.476); at (-1.977, -4.963, -0.049)
H17: force (0.618, 0.189, -0.055); at (-0.392, -5.374, 0.488)
H18: force (0.527, 1.245, 0.929); at (-1.131, -6.143, -0.976)
H19: force (0.027, 1.553, 0.751); at (0.411, -2.831, -2.816)
H20: force (4.537, 6.202, -7.633); at (1.033, -0.279, -2.203)
H21: force (2.055, -1.840, -0.040); at (2.710, 0.965, -0.604)
H22: force (-1.087, 0.827, -2.586); at (1.710, 1.647, -1.629)
H23: force (-1.231, -0.532, -0.950); at (2.322, 2.481, -0.147)
H24: force (2.104, -0.168, -0.379); at (-0.753, 1.070, 1.601)
H25: force (1.492, 1.123, 0.022); at (1.372, 3.113, 1.799)
H26: force (1.376, -0.654, -1.787); at (-0.243, 3.175, 2.557)
H27: force (-1.817, 1.194, 2.445); at (-2.107, 4.224, 1.276)
H28: force (-0.306, -1.188, 1.725); at (-1.895, 4.612, -0.500)
H29: force (-0.091, -1.857, -0.452); at (-1.981, 2.950, 0.225)
H30: force (-0.616, -1.641, -3.087); at (0.040, -1.067, 1.890)
H31: force (-0.490, -1.028, 0.077); at (-0.745, -3.303, 1.269)

CS[C@@](O)(C#N)Cc1ccc(N)cc1

Energy above the relaxed shape: 2.856 eV

C1: force (0.007, -0.017, -0.003); at (2.377, -0.483, 3.057)
S2: force (0.001, 0.007, -0.001); at (0.765, -0.400, 2.256)
C3: force (-0.033, -0.040, 0.028); at (1.101, -1.479, 0.822)
O4: force (-0.003, 0.011, -0.040); at (2.108, -0.957, -0.008)
C5: force (-0.024, 0.075, -0.032); at (1.607, -2.770, 1.316)
N6: force (0.020, -0.055, 0.020); at (1.973, -3.785, 1.730)
C7: force (-0.067, -0.039, 0.172); at (-0.219, -1.713, 0.057)
C8: force (0.270, -1.252, 0.975); at (-0.750, -0.457, -0.572)
C9: force (1.715, -6.068, 4.068); at (-0.308, -0.045, -1.830)
C10: force (4.611, 4.624, -13.538); at (-0.868, 1.048, -2.109)
C11: force (-4.756, 3.223, 4.655); at (-1.682, 1.940, -1.730)
N12: force (0.461, -0.403, -0.462); at (-2.192, 3.091, -2.324)
C13: force (-0.980, 0.595, 0.958); at (-2.141, 1.525, -0.476)
C14: force (-0.020, -0.115, 0.175); at (-1.680, 0.347, 0.089)
H15: force (-0.001, 0.003, 0.001); at (2.558, -1.477, 3.459)
H16: force (0.003, 0.004, -0.001); at (3.157, -0.210, 2.352)
H17: force (-0.006, 0.004, 0.003); at (2.352, 0.240, 3.868)
H18: force (0.027, 0.010, 0.019); at (1.762, -0.128, -0.360)
H19: force (0.013, -0.029, 0.017); at (-0.944, -2.142, 0.748)
H20: force (0.004, 0.004, -0.011); at (-0.003, -2.458, -0.709)
H21: force (-0.166, 0.474, -0.271); at (0.393, -0.663, -2.377)
H22: force (-1.143, -0.815, 3.104); at (-0.414, 1.428, -3.385)
H23: force (0.078, -0.051, -0.096); at (-1.592, 3.509, -3.015)
H24: force (0.058, -0.109, 0.089); at (-2.546, 3.776, -1.678)
H25: force (-0.092, -0.048, 0.201); at (-2.869, 2.128, 0.051)
H26: force (0.018, 0.009, -0.029); at (-2.049, 0.048, 1.061)

C[S@@](=O)C/C(O)=C/c1ccc(C#N)cc1

Energy above the relaxed shape: 10.175 eV

C1: force (5.866, -0.327, 15.351); at (2.228, -1.800, 2.141)
S2: force (-4.065, -0.859, 4.036); at (3.208, -0.298, 2.487)
O3: force (1.509, 0.951, -3.339); at (4.050, -0.075, 1.355)
C4: force (2.095, 0.938, -0.402); at (1.623, 0.880, 2.385)
C5: force (2.124, 3.550, 1.369); at (0.990, 0.571, 0.921)
O6: force (0.734, -2.785, 5.234); at (1.943, 0.893, -0.269)
C7: force (2.852, -0.799, -8.821); at (-0.348, 0.696, 0.920)
C8: force (4.260, 1.863, 8.167); at (-1.088, 0.519, -0.548)
C9: force (-9.242, -1.096, -5.095); at (-0.367, 0.474, -1.625)
C10: force (4.442, 1.031, 4.299); at (-1.269, 0.219, -2.873)
C11: force (4.842, 0.245, 10.231); at (-2.568, 0.003, -2.726)
C12: force (-13.593, -1.350, -17.548); at (-3.319, -0.021, -3.708)
N13: force (6.407, 0.648, 8.877); at (-4.113, -0.092, -4.797)
C14: force (-9.288, -0.427, -7.537); at (-3.042, -0.033, -1.307)
C15: force (2.010, -0.235, 4.573); at (-2.424, 0.402, -0.312)
H16: force (0.999, -0.790, -0.599); at (2.878, -2.617, 2.316)
H17: force (1.138, 1.208, -1.177); at (1.460, -2.049, 2.986)
H18: force (-7.219, 0.196, -13.497); at (1.794, -1.798, 1.397)
H19: force (-1.781, -2.042, -0.069); at (2.251, 1.908, 2.355)
H20: force (1.706, -0.492, -3.097); at (0.937, 0.893, 3.419)
H21: force (-3.012, 1.449, -1.680); at (2.899, 0.500, 0.179)
H22: force (-2.713, -0.630, 4.263); at (-0.889, 0.508, 1.708)
H23: force (7.226, 0.021, -0.720); at (0.545, 0.399, -1.842)
H24: force (0.514, -0.039, -2.427); at (-0.699, 0.277, -3.724)
H25: force (2.581, -1.017, 0.287); at (-4.244, 0.027, -1.312)
H26: force (-0.392, 0.786, -0.677); at (-2.732, 0.244, 0.730)

Clc1ccc(-c2ncccc2Cl)cc1

Energy above the relaxed shape: 0.340 eV

Cl1: force (0.058, -0.743, -0.506); at (1.070, -4.131, -2.852)
C2: force (-0.497, 1.707, 1.063); at (0.702, -2.798, -1.881)
C3: force (0.393, -1.219, -0.820); at (-0.627, -2.314, -1.771)
C4: force (0.566, 0.018, -0.199); at (-0.906, -1.206, -1.003)
C5: force (-1.139, 1.058, 0.892); at (0.147, -0.542, -0.357)
C6: force (1.274, -1.227, -0.513); at (-0.170, 0.638, 0.531)
N7: force (0.332, -1.441, -1.083); at (0.497, 0.664, 1.704)
C8: force (0.462, 0.825, 2.851); at (0.350, 1.660, 2.504)
C9: force (-0.494, 0.998, 0.759); at (-0.485, 2.744, 2.277)
C10: force (-1.136, 0.700, -1.452); at (-1.139, 2.770, 1.076)
C11: force (-0.901, 1.619, 0.295); at (-0.957, 1.689, 0.169)
Cl12: force (0.064, 0.058, 0.138); at (-1.734, 1.805, -1.379)
C13: force (-0.079, -1.559, -0.707); at (1.451, -0.972, -0.450)
C14: force (-1.063, 0.880, 0.065); at (1.732, -2.133, -1.212)
H15: force (0.216, 0.386, 0.439); at (-1.391, -2.856, -2.344)
H16: force (-0.036, -0.092, 0.098); at (-1.912, -0.822, -0.945)
H17: force (-0.385, 0.084, -1.060); at (0.882, 1.593, 3.489)
H18: force (0.328, -0.750, -0.898); at (-0.655, 3.525, 3.058)
H19: force (0.897, -1.189, 0.484); at (-1.810, 3.626, 0.762)
H20: force (0.269, 0.234, 0.130); at (2.228, -0.479, 0.094)
H21: force (0.872, -0.348, 0.025); at (2.727, -2.459, -1.348)

O=C(O)C[C@@H]1O[C@@H]1c1ccncc1

Energy above the relaxed shape: 10.420 eV

O1: force (5.336, 2.847, 5.325); at (-0.533, 1.732, -2.128)
C2: force (-11.302, -8.566, -3.950); at (0.340, 2.248, -1.095)
O3: force (7.873, 3.989, -4.240); at (1.221, 3.038, -1.246)
C4: force (-4.783, 8.017, -1.411); at (0.051, 1.854, 0.306)
C5: force (1.846, 11.176, -4.204); at (-1.346, 1.335, 0.553)
O6: force (0.596, -1.888, 4.717); at (-1.649, 0.823, 1.719)
C7: force (-5.593, -15.500, -0.174); at (-1.495, 0.072, 0.535)
C8: force (2.058, 4.850, 1.908); at (-0.607, -1.185, 0.446)
C9: force (1.024, -0.558, -0.546); at (0.338, -1.327, 1.416)
C10: force (1.921, -5.581, 0.772); at (1.457, -2.049, 1.043)
N11: force (0.196, 3.800, 3.751); at (1.579, -2.853, -0.134)
C12: force (22.787, -20.867, -7.743); at (0.634, -2.373, -0.993)
C13: force (-21.300, 16.161, 6.135); at (-0.210, -1.716, -0.759)
H14: force (-1.705, 0.964, 2.373); at (1.677, 2.875, -2.180)
H15: force (4.360, -2.804, 2.748); at (0.806, 1.458, 0.759)
H16: force (-0.169, -3.583, -0.536); at (0.081, 3.128, 0.738)
H17: force (0.710, 0.232, -0.719); at (-2.175, 1.960, 0.211)
H18: force (0.866, 2.516, -0.548); at (-2.485, -0.557, 0.373)
H19: force (-0.602, 0.720, 0.897); at (0.388, -0.918, 2.384)
H20: force (-0.489, 1.066, -1.972); at (2.091, -2.437, 1.943)
H21: force (-0.393, 1.766, 1.037); at (0.749, -3.022, -1.949)
H22: force (-3.237, 1.244, -3.621); at (-0.826, -1.521, -1.497)

CC[C@@H](O)/C=C/C(=O)c1ccc(OC)cc1

Energy above the relaxed shape: 11.495 eV

C1: force (-5.269, 9.134, -1.623); at (-5.072, -2.622, 1.597)
C2: force (-4.194, -1.889, 1.795); at (-4.246, -1.355, 0.968)
C3: force (7.654, -1.216, 1.789); at (-3.074, -1.196, 1.663)
O4: force (-4.732, -2.117, 2.463); at (-2.025, -2.407, 1.575)
C5: force (-7.075, 5.506, 4.838); at (-2.162, -0.175, 0.985)
C6: force (4.005, -5.939, -1.484); at (-0.983, -0.183, 0.559)
C7: force (1.707, 8.739, -4.885); at (-0.327, 0.973, 0.169)
O8: force (-0.878, -4.938, 2.391); at (-0.788, 2.218, -0.029)
C9: force (-1.253, -13.206, 6.203); at (1.015, 1.053, -0.485)
C10: force (-7.882, 1.804, 1.460); at (1.999, -0.148, -0.261)
C11: force (8.924, -0.745, 1.339); at (3.146, -0.285, -0.787)
C12: force (-17.012, 3.660, 1.702); at (3.991, 0.876, -1.189)
O13: force (12.769, -1.809, -2.381); at (5.081, 0.841, -1.566)
C14: force (-0.256, 0.739, -1.960); at (5.733, 1.938, -2.161)
C15: force (-1.109, -8.249, 6.584); at (3.049, 2.099, -1.436)
C16: force (3.555, 12.900, -8.717); at (1.701, 1.996, -0.817)
H17: force (0.773, -0.527, -0.276); at (-5.382, -2.407, 2.633)
H18: force (1.667, -4.660, -1.218); at (-4.696, -3.480, 1.334)
H19: force (2.417, -2.201, 1.482); at (-6.134, -2.259, 1.001)
H20: force (0.184, -0.619, -2.573); at (-4.110, -1.395, -0.046)
H21: force (-0.818, -0.312, -0.038); at (-4.718, -0.386, 1.162)
H22: force (0.821, 0.771, -1.417); at (-3.294, -1.142, 2.782)
H23: force (2.454, 2.914, -2.146); at (-2.588, -3.194, 2.100)
H24: force (0.509, -3.417, -0.554); at (-2.536, 1.049, 1.134)
H25: force (-0.070, 2.985, 0.257); at (-0.578, -1.307, 0.422)
H26: force (-0.076, -0.505, -0.093); at (1.616, -0.906, 0.398)
H27: force (-0.912, 0.871, -1.863); at (3.770, -1.090, -0.203)
H28: force (-0.195, -1.235, 0.016); at (5.782, 2.909, -1.609)
H29: force (-0.456, 1.009, -0.359); at (5.153, 2.042, -3.065)
H30: force (0.250, -0.255, 1.178); at (6.669, 1.632, -2.632)
H31: force (1.451, 4.754, -3.740); at (3.304, 2.725, -2.112)
H32: force (3.045, -1.948, 1.828); at (0.809, 2.941, -1.306)

C#C/C=C/C=C\OC(F)(F)F

Energy above the relaxed shape: 0.401 eV

C1: force (0.012, 0.049, -0.009); at (1.808, 3.819, 1.359)
C2: force (-0.014, -0.057, 0.005); at (1.480, 2.660, 1.448)
C3: force (0.002, 0.005, 0.012); at (1.110, 1.295, 1.587)
C4: force (0.008, 0.037, -0.008); at (0.469, 0.597, 0.630)
C5: force (0.021, 0.038, 0.021); at (0.104, -0.790, 0.802)
C6: force (-0.283, -0.269, -0.439); at (-0.528, -1.527, -0.112)
O7: force (-0.295, 0.487, -1.029); at (-0.877, -0.967, -1.329)
C8: force (1.685, -4.138, 6.900); at (-1.549, -1.729, -2.269)
F9: force (0.204, 0.589, -0.884); at (-2.677, -2.228, -1.672)
F10: force (-0.918, 2.437, -3.922); at (-1.784, -1.104, -3.279)
F11: force (-0.415, 0.807, -0.606); at (-0.803, -2.858, -2.500)
H12: force (0.001, 0.005, -0.001); at (2.092, 4.837, 1.271)
H13: force (0.002, 0.003, 0.001); at (1.366, 0.811, 2.522)
H14: force (0.003, -0.016, 0.015); at (0.214, 1.082, -0.303)
H15: force (-0.011, 0.004, -0.032); at (0.353, -1.280, 1.733)
H16: force (-0.004, 0.017, -0.023); at (-0.797, -2.563, 0.027)

O=[N+]([O-])OC/C=C\CCl

Energy above the relaxed shape: 4.000 eV

O1: force (-5.456, 2.262, -0.920); at (1.048, -0.389, -1.802)
N2: force (0.792, -3.352, -6.035); at (-0.187, 0.004, -2.229)
O3: force (3.553, 1.368, 2.181); at (-0.547, 0.132, -3.451)
O4: force (2.043, -0.972, 4.348); at (-1.462, -0.312, -1.718)
C5: force (-0.847, 2.293, 0.824); at (-1.153, -0.692, -0.317)
C6: force (-6.696, -5.183, -3.808); at (-0.830, 0.712, 0.359)
C7: force (5.199, 0.621, 2.590); at (0.192, 0.940, 1.034)
C8: force (-0.121, 9.626, 8.081); at (1.406, 0.007, 1.125)
Cl9: force (-0.312, 0.466, -1.765); at (1.473, -0.630, 3.044)
H10: force (0.288, -0.753, -0.240); at (-0.314, -1.343, -0.286)
H11: force (0.616, 0.463, -0.469); at (-2.065, -1.158, 0.115)
H12: force (0.772, 1.306, 0.551); at (-1.805, 1.178, 0.230)
H13: force (0.913, 0.851, 0.806); at (0.160, 1.884, 1.505)
H14: force (-0.226, -0.478, -0.949); at (2.348, 0.549, 1.223)
H15: force (-0.519, -8.516, -5.194); at (1.284, -0.775, 0.679)